Calculated reaction enthalpies from bond strengths (isolated molecules, 298.15 K, bond dissociation enthalpies in kJ/mol, ±3 kJ/mol)

COC(=O)c1cc2ccc(NC(C)=O)cc2o1 + OO -> CC(=O)Nc1ccc2cc(C(=O)O)oc2c1 + COO; broken C-O in COC(=O)c1cc2ccc(NC(C)=O)cc2o1 417.7, O-O in OO 209.5; formed C-O in CC(=O)Nc1ccc2cc(C(=O)O)oc2c1 454.4, O-O in COO 184.3; ΔH 627.2 - 638.7 = -11.5 kJ/mol

COC(=O)c1cc2ccc(S)cc2o1 + ClCl -> COC(=O)c1cc2c(Cl)cc(S)cc2o1 + Cl; broken C-H in COC(=O)c1cc2ccc(S)cc2o1 475.9, Cl-Cl in ClCl 242.0; formed C-Cl in COC(=O)c1cc2c(Cl)cc(S)cc2o1 407.4, H-Cl in Cl 431.1; ΔH 717.9 - 838.5 = -120.6 kJ/mol

COC(=O)c1ccc2cc(Br)oc2c1 + ClCl -> COC(=O)Cl + Clc1ccc2cc(Br)oc2c1; broken C-C in COC(=O)c1ccc2cc(Br)oc2c1 454.2, Cl-Cl in ClCl 242.0; formed C-Cl in COC(=O)Cl 359.7, C-Cl in Clc1ccc2cc(Br)oc2c1 404.4; ΔH 696.2 - 764.1 = -67.9 kJ/mol

COC(=O)c1ccc2cc(C(=O)OC)oc2c1 + N -> COC(=O)c1ccc2cc(N)oc2c1 + COC=O; broken C-C in COC(=O)c1ccc2cc(C(=O)OC)oc2c1 470.8, N-H in N 448.6; formed C-N in COC(=O)c1ccc2cc(N)oc2c1 475.5, C-H in COC=O 415.9; ΔH 919.4 - 891.4 = 28.0 kJ/mol

COC(=O)c1ccc2cc(C(C)=O)oc2c1 + ClCl -> CC(=O)Cl + COC(=O)c1ccc2cc(Cl)oc2c1; broken C-C in COC(=O)c1ccc2cc(C(C)=O)oc2c1 441.1, Cl-Cl in ClCl 242.0; formed C-Cl in CC(=O)Cl 352.4, C-Cl in COC(=O)c1ccc2cc(Cl)oc2c1 423.2; ΔH 683.1 - 775.6 = -92.5 kJ/mol

COC(=O)c1ccc2cc(C)oc2c1 + N -> COC(=O)c1ccc2cc(CN)oc2c1 + [H][H]; broken C-H in COC(=O)c1ccc2cc(C)oc2c1 363.3, N-H in N 448.6; formed C-N in COC(=O)c1ccc2cc(CN)oc2c1 292.4, H-H in [H][H] 435.4; ΔH 811.9 - 727.8 = 84.1 kJ/mol

COC(=O)c1ccc2cc(CO)oc2c1 + O -> OO + COC(=O)c1ccc2cc(C)oc2c1; broken O-C in COC(=O)c1ccc2cc(CO)oc2c1 321.7, O-H in O 496.4; formed O-O in OO 209.5, C-H in COC(=O)c1ccc2cc(C)oc2c1 363.3; ΔH 818.1 - 572.8 = 245.3 kJ/mol